Relaxed molecules: calculated positions (Å); atoms in the order of the SMILES, hydrogens last

atom,x (Å),y (Å),z (Å)
F1,-0.32,5.71,-2.13
C2,-0.26,4.50,-1.55
C3,-0.13,3.38,-2.35
C4,-0.07,2.13,-1.74
C5,-0.13,2.01,-0.35
C6,-0.06,0.69,0.28
C7,0.07,-0.58,-0.35
C8,0.08,-1.46,0.69
C9,0.18,-2.89,0.78
C10,0.16,-3.67,1.91
C11,0.28,-5.05,1.63
C12,0.38,-5.30,0.29
S13,0.34,-3.86,-0.63
O14,-0.03,-0.79,1.86
N15,-0.12,0.57,1.59
C16,-0.26,3.17,0.43
C17,-0.32,4.42,-0.17
H18,-0.08,3.49,-3.42
H19,0.03,1.25,-2.36
H20,0.14,-0.81,-1.39
H21,0.07,-3.25,2.90
H22,0.29,-5.82,2.38
H23,0.48,-6.25,-0.21
H24,-0.31,3.08,1.50
H25,-0.42,5.32,0.42

Bonds of each atom but hydrogen, with their lengths:
F1: C2 1.34
C2: F1 1.34, C3 1.38, C17 1.38
C3: C2 1.38, C4 1.39, H18 1.08
C4: C3 1.39, C5 1.40, H19 1.08
C5: C4 1.40, C6 1.46, C16 1.40
C6: C5 1.46, C7 1.42, N15 1.32
C7: C6 1.42, C8 1.36, H20 1.07
C8: C7 1.36, C9 1.44, O14 1.35
C9: C8 1.44, C10 1.37, S13 1.72
C10: C9 1.37, C11 1.41, H21 1.08
C11: C10 1.41, C12 1.37, H22 1.07
C12: C11 1.37, S13 1.71, H23 1.08
S13: C9 1.72, C12 1.71
O14: C8 1.35, N15 1.39
N15: C6 1.32, O14 1.39
C16: C5 1.40, C17 1.39, H24 1.07
C17: C2 1.38, C16 1.39, H25 1.08

Aromatic bonds: C2:C3, C2:C17, C3:C4, C4:C5, C5:C16, C6:C7, C6:N15, C7:C8, C8:O14, C9:C10, C9:S13, C10:C11, C11:C12, C12:S13, O14:N15, C16:C17

SMILES: Fc1ccc(-c2cc(-c3cccs3)on2)cc1

atom,x (Å),y (Å),z (Å)
C1,-2.13,0.20,1.84
C2,-1.54,-0.39,0.62
C3,-1.40,-1.38,-0.21
C4,-0.58,-0.15,-0.51
C5,0.92,-0.12,-0.30
C6,1.65,-0.62,-1.54
C7,1.38,1.29,0.07
H8,-1.35,0.46,2.55
H9,-2.65,1.13,1.58
H10,-2.83,-0.48,2.31
H11,-1.67,-2.37,-0.53
H12,-0.91,0.50,-1.32
H13,1.14,-0.79,0.54
H14,1.42,0.02,-2.39
H15,1.34,-1.63,-1.79
H16,2.73,-0.61,-1.40
H17,1.14,1.99,-0.73
H18,0.89,1.64,0.98
H19,2.46,1.32,0.23

Bonds of each atom but hydrogen, with their lengths:
C1: C2 1.48, H8 1.09, H9 1.10, H10 1.08
C2: C1 1.48, C3 1.30, C4 1.50
C3: C2 1.30, C4 1.51, H11 1.07
C4: C2 1.50, C3 1.51, C5 1.51, H12 1.09
C5: C4 1.51, C6 1.52, C7 1.53, H13 1.10
C6: C5 1.52, H14 1.09, H15 1.09, H16 1.09
C7: C5 1.53, H17 1.09, H18 1.09, H19 1.09

Double bond: C2=C3

SMILES: CC1=C[C@@H]1C(C)C